## Deprotonation enthalpies (calculated, isolated molecules, 298.15 K, machine-learned potential, ±2 kJ/mol)

### CC(=O)Oc1cc(S(C)(=O)=O)no1

| ion formed | atom | deprotonation enthalpy (kJ/mol) |
| --- | --- | --- |
| [CH2-]C(=O)Oc1cc(S(C)(=O)=O)no1 | C | 1436 |
| [CH2-]S(=O)(=O)c1cc(OC(C)=O)on1 | C | 1489 |

### CC(=O)Oc1cc(S(C)(=O)=O)on1

| ion formed | atom | deprotonation enthalpy (kJ/mol) |
| --- | --- | --- |
| [CH2-]C(=O)Oc1cc(S(C)(=O)=O)on1 | C | 1454 |
| [CH2-]S(=O)(=O)c1cc(OC(C)=O)no1 | C | 1465 |

### CC(=O)Oc1cc(S)on1

| ion formed | atom | deprotonation enthalpy (kJ/mol) |
| --- | --- | --- |
| CC(=O)Oc1cc([S-])on1 | S | 1341 |
| [CH2-]C(=O)Oc1cc(S)on1 | C | 1479 |

### CC(=O)Oc1cc([N+](=O)[O-])no1

| ion formed | atom | deprotonation enthalpy (kJ/mol) |
| --- | --- | --- |
| [CH2-]C(=O)Oc1cc([N+](=O)[O-])no1 | C | 1424 |

### CC(=O)c1cc(-c2ccccc2)no1

| ion formed | atom | deprotonation enthalpy (kJ/mol) |
| --- | --- | --- |
| [CH2-]C(=O)c1cc(-c2ccccc2)no1 | C | 1476 |

### CC(=O)c1cc(-c2ccccc2)on1

| ion formed | atom | deprotonation enthalpy (kJ/mol) |
| --- | --- | --- |
| [CH2-]C(=O)c1cc(-c2ccccc2)on1 | C | 1496 |

### CC(=O)c1cc(C#N)on1

| ion formed | atom | deprotonation enthalpy (kJ/mol) |
| --- | --- | --- |
| [CH2-]C(=O)c1cc(C#N)on1 | C | 1455 |

### CC(=O)c1cc(C(=O)O)no1

| ion formed | atom | deprotonation enthalpy (kJ/mol) |
| --- | --- | --- |
| CC(=O)c1cc(C(=O)[O-])no1 | O | 1382 |
| [CH2-]C(=O)c1cc(C(=O)O)no1 | C | 1443 |